Electron affinities of radicals (computed, gas phase, 298.15 K, ±0.5 kcal/mol)

radical: anion, electron affinity (kcal/mol)
N#C[C]1C=CC2=CC=CC12: N#C[C-]1C=CC2=CC=CC21, 41.3
N#C[CH]C1C=CC2=CC=CC21: N#C[CH-]C1C=CC2=CC=CC21, 40.3
[NH]C(=O)C1C=CC2=CC=CC21: [NH-]C(=O)C1C=CC2=CC=CC21, 72.4
NC(=O)[C]1C=CC2=CC=CC12: NC(=O)[C-]1C=CC2=CC=CC21, 38.0
[O]C(=O)C1C=CC2=CC=CC21: O=C([O-])C1C=CC2=CC=CC21, 85.3
O=C(O)[C]1C=CC2=CC=CC12: O=C(O)[C-]1C=CC2=CC=CC21, 40.8
[O]C(=O)CC1C=CC2=CC=CC21: O=C([O-])CC1C=CC2=CC=CC21, 81.9
O=C(O)[CH]C1C=CC2=CC=CC21: O=C(O)[CH-]C1C=CC2=CC=CC21, 46.7